**Conformers, computed (isolated molecules, atoms numbered as in the SMILES, hydrogens last, ±0.4 kJ/mol)**

CSC[Si](C)(C)c1cncnc1P(C)C:

| conformer | shape | energy above the lowest (kJ/mol) |
| --- | --- | --- |
| 1 | C1-S2-C3-Si4 175°; S2-C3-Si4-C5 -82°; C3-Si4-C7-C8 -124°; N11-C12-P13-C14 -49° | 0.00 |
| 2 | C1-S2-C3-Si4 -91°; S2-C3-Si4-C5 -61°; C3-Si4-C7-C8 -115°; N11-C12-P13-C14 -62° | 4.90 |
| 3 | C1-S2-C3-Si4 178°; S2-C3-Si4-C5 -50°; C3-Si4-C7-C8 0°; N11-C12-P13-C14 -53° | 5.59 |
| 4 | C1-S2-C3-Si4 179°; S2-C3-Si4-C5 -61°; C3-Si4-C7-C8 -1°; N11-C12-P13-C14 -44° | 7.22 |
| 5 | C1-S2-C3-Si4 91°; S2-C3-Si4-C5 65°; C3-Si4-C7-C8 -116°; N11-C12-P13-C14 -56° | 7.28 |

F[C@H](Cc1cn[nH]n1)OC(F)(F)F:

| conformer | shape | energy above the lowest (kJ/mol) |
| --- | --- | --- |
| 1 | F1-C2-C3-C4 175°; C2-C3-C4-C5 83°; F1-C2-O9-C10 -89°; C2-O9-C10-F11 -65° | 0.00 |
| 2 | F1-C2-C3-C4 175°; C2-C3-C4-C5 93°; F1-C2-O9-C10 -92°; C2-O9-C10-F11 55° | 0.05 |
| 3 | F1-C2-C3-C4 61°; C2-C3-C4-C5 -75°; F1-C2-O9-C10 -87°; C2-O9-C10-F11 56° | 1.49 |
| 4 | F1-C2-C3-C4 62°; C2-C3-C4-C5 -102°; F1-C2-O9-C10 -91°; C2-O9-C10-F11 54° | 1.96 |
| 5 | F1-C2-C3-C4 -59°; C2-C3-C4-C5 -68°; F1-C2-O9-C10 -87°; C2-O9-C10-F11 176° | 5.46 |

COC(=O)[C@H]1CC[C@@H]1B(O)O:

| conformer | shape | energy above the lowest (kJ/mol) |
| --- | --- | --- |
| 1 | C1-O2-C3-O4 -1°; O2-C3-C5-C6 -175°; C7-C8-B9-O10 -147°; C8-B9-O10-H21 0°; C8-B9-O11-H22 -1° | 0.00 |
| 2 | C1-O2-C3-O4 0°; O2-C3-C5-C6 154°; C7-C8-B9-O10 -65°; C8-B9-O10-H21 178°; C8-B9-O11-H22 3° | 3.50 |
| 3 | C1-O2-C3-O4 -1°; O2-C3-C5-C6 178°; C7-C8-B9-O10 14°; C8-B9-O10-H21 -180°; C8-B9-O11-H22 0° | 4.69 |
| 4 | C1-O2-C3-O4 1°; O2-C3-C5-C6 80°; C7-C8-B9-O10 -97°; C8-B9-O10-H21 179°; C8-B9-O11-H22 -177° | 15.18 |
| 5 | C1-O2-C3-O4 0°; O2-C3-C5-C6 70°; C7-C8-B9-O10 90°; C8-B9-O10-H21 -178°; C8-B9-O11-H22 178° | 15.34 |

CSCN(C)C(=O)CS(C)(=O)=O:

| conformer | shape | energy above the lowest (kJ/mol) |
| --- | --- | --- |
| 1 | C1-S2-C3-N4 62°; S2-C3-N4-C5 65°; C3-N4-C6-O7 -1°; N4-C6-C8-S9 -100°; C6-C8-S9-C10 -67° | 0.00 |
| 2 | C1-S2-C3-N4 -65°; S2-C3-N4-C5 -68°; C3-N4-C6-O7 4°; N4-C6-C8-S9 -94°; C6-C8-S9-C10 -63° | 4.84 |
| 3 | C1-S2-C3-N4 -177°; S2-C3-N4-C5 92°; C3-N4-C6-O7 -174°; N4-C6-C8-S9 -95°; C6-C8-S9-C10 -62° | 8.98 |
| 4 | C1-S2-C3-N4 -64°; S2-C3-N4-C5 -45°; C3-N4-C6-O7 -169°; N4-C6-C8-S9 -102°; C6-C8-S9-C10 -62° | 11.00 |

O/N=C/O/N=C/CN[C@]1(NB(O)O)CCCOCC1:

| conformer | shape | energy above the lowest (kJ/mol) |
| --- | --- | --- |
| 1 | H20-O1-N2-C3 179°; N2-C3-O4-N5 179°; C3-O4-N5-C6 -179°; N5-C6-C7-N8 -10°; C6-C7-N8-C9 162°; hydrogen bond N8-H···O13 2.24 Å | 0.00 |
| 2 | H20-O1-N2-C3 -180°; N2-C3-O4-N5 -12°; C3-O4-N5-C6 162°; N5-C6-C7-N8 120°; C6-C7-N8-C9 170° | 14.13 |
| 3 | H20-O1-N2-C3 179°; N2-C3-O4-N5 9°; C3-O4-N5-C6 -166°; N5-C6-C7-N8 -123°; C6-C7-N8-C9 -158° | 14.27 |
| 4 | H20-O1-N2-C3 -177°; N2-C3-O4-N5 -13°; C3-O4-N5-C6 157°; N5-C6-C7-N8 135°; C6-C7-N8-C9 -76° | 23.03 |

O/N=C/O/N=C\CN[C@]1(NB(O)O)CCCOCC1:

| conformer | shape | energy above the lowest (kJ/mol) |
| --- | --- | --- |
| 1 | H20-O1-N2-C3 177°; N2-C3-O4-N5 20°; C3-O4-N5-C6 -131°; N5-C6-C7-N8 131°; C6-C7-N8-C9 -87°; hydrogen bond O13-H···N2 2.00 Å | 0.00 |
| 2 | H20-O1-N2-C3 -180°; N2-C3-O4-N5 11°; C3-O4-N5-C6 -168°; N5-C6-C7-N8 173°; C6-C7-N8-C9 163° | 23.11 |
| 3 | H20-O1-N2-C3 180°; N2-C3-O4-N5 14°; C3-O4-N5-C6 -161°; N5-C6-C7-N8 160°; C6-C7-N8-C9 168° | 28.68 |
| 4 | H20-O1-N2-C3 -8°; N2-C3-O4-N5 -16°; C3-O4-N5-C6 115°; N5-C6-C7-N8 -84°; C6-C7-N8-C9 176°; hydrogen bond N8-H···O13 2.22 Å; hydrogen bond O13-H···O1 2.19 Å | 45.63 |
| 5 | H20-O1-N2-C3 0°; N2-C3-O4-N5 3°; C3-O4-N5-C6 -178°; N5-C6-C7-N8 177°; C6-C7-N8-C9 178°; hydrogen bond N8-H···O13 2.25 Å | 51.45 |